Enthalpies of homolysis, computed (gas phase, 298.15 K, ±0.5 kcal/mol)

CSCC=CC(=O)CN(C)C:

bond,radicals formed,enthalpy of homolysis (kcal/mol)
C-H,CSCC=[C]C(=O)CN(C)C + hydrogen atom ([H]),109.1
C-H,CSC[C]=CC(=O)CN(C)C + hydrogen atom ([H]),108.3
C-C,[CH]=CCSC + CN(C)C[C]=O,95.5
C-C,[CH2]SC + [CH]=CC(=O)CN(C)C,94.9
C-H,[CH2]SCC=CC(=O)CN(C)C + hydrogen atom ([H]),94.1
C-H,[CH2]N(C)CC(=O)C=CCSC + hydrogen atom ([H]),93.3
C-H,CSCC=CC(=O)[CH]N(C)C + hydrogen atom ([H]),80.3
C-N,C[N]CC(=O)C=CCSC + methyl radical ([CH3]),79.1
C-H,CS[CH]C=CC(=O)CN(C)C + hydrogen atom ([H]),78.3
C-S,methyl radical ([CH3]) + CN(C)CC(=O)C=CC[S],75.2
C-C,CSCC=C[C]=O + [CH2]N(C)C,74.7
C-N,[CH2]C(=O)C=CCSC + C[N]C,73.5
C-S,C[S] + [CH2]C=CC(=O)CN(C)C,56.1

O=C(Cl)n1nnc(Cl)n1:

bond,radicals formed,enthalpy of homolysis (kcal/mol)
C-Cl,O=C(Cl)n1n[c]nn1 + chlorine atom ([Cl]),101.2
C-N,O=[C]Cl + ClC1=N[N]N=N1,83.2
C-Cl,O=[C]n1nnc(Cl)n1 + chlorine atom ([Cl]),82.7

CC(C)CC(=O)CC(F)(F)F:

bond,radicals formed,enthalpy of homolysis (kcal/mol)
C-F,CC(C)CC(=O)C[C](F)F + fluorine atom ([F]),126.3
C-H,[CH2]C(C)CC(=O)CC(F)(F)F + hydrogen atom ([H]),101.9
C-H,CC(C)CC(=O)[CH]C(F)(F)F + hydrogen atom ([H]),98.5
C-H,C[C](C)CC(=O)CC(F)(F)F + hydrogen atom ([H]),96.9
C-C,[CH2]C(=O)CC(C)C + F[C](F)F,92.3
C-H,CC(C)[CH]C(=O)CC(F)(F)F + hydrogen atom ([H]),91.2
C-C,methyl radical ([CH3]) + C[CH]CC(=O)CC(F)(F)F,88.7
C-C,[CH2]C(C)C + O=[C]CC(F)(F)F,85.1
C-C,CC(C)C[C]=O + [CH2]C(F)(F)F,83.4
C-C,isopropyl radical (C[CH]C) + [CH2]C(=O)CC(F)(F)F,82.2